Conformers (calculated, gas phase, atoms numbered as in the SMILES, hydrogens last, ±0.004 eV)

N#Cc1ccc([C@@H](O)Cc2ccc(Cl)cc2)cc1:

conformer  shape                                                                      energy above the lowest (eV)
1          C5-C6-C7-O8 -37°; C6-C7-O8-H22 -58°; C6-C7-C9-C10 62°; C7-C9-C10-C11 -97°  0.000
2          C5-C6-C7-O8 -24°; C6-C7-O8-H22 177°; C6-C7-C9-C10 179°; C7-C9-C10-C11 93°  0.013
3          C5-C6-C7-O8 167°; C6-C7-O8-H22 79°; C6-C7-C9-C10 -67°; C7-C9-C10-C11 85°   0.024
4          C5-C6-C7-O8 -35°; C6-C7-O8-H22 176°; C6-C7-C9-C10 63°; C7-C9-C10-C11 79°   0.042

Cc1ccc([C@@H]2N[C@H]2c2ccc(Cl)cc2)cc1:

conformer  shape                                energy above the lowest (eV)
1          C4-C5-C6-N7 -146°; N7-C8-C9-C10 14°  0.000
2          C4-C5-C6-N7 99°; N7-C8-C9-C10 14°    0.060

C#C[C@@H](C=O)/C=C/CF:

conformer  shape                                                 energy above the lowest (eV)
1          C2-C3-C4-O5 -136°; C2-C3-C6-C7 -7°; C6-C7-C8-F9 1°    0.000
2          C2-C3-C4-O5 141°; C2-C3-C6-C7 3°; C6-C7-C8-F9 -123°   0.028
3          C2-C3-C4-O5 131°; C2-C3-C6-C7 120°; C6-C7-C8-F9 122°  0.059
4          C2-C3-C4-O5 -137°; C2-C3-C6-C7 -149°; C6-C7-C8-F9 0°  0.071
5          C2-C3-C4-O5 4°; C2-C3-C6-C7 130°; C6-C7-C8-F9 -2°     0.095

C#C[C@@H](C=O)/C=C\CF:

conformer  shape                                                   energy above the lowest (eV)
1          C2-C3-C4-O5 -142°; C2-C3-C6-C7 163°; C6-C7-C8-F9 -141°  0.000
2          C2-C3-C4-O5 -130°; C2-C3-C6-C7 159°; C6-C7-C8-F9 151°   0.043
3          C2-C3-C4-O5 130°; C2-C3-C6-C7 115°; C6-C7-C8-F9 4°      0.050
4          C2-C3-C4-O5 132°; C2-C3-C6-C7 136°; C6-C7-C8-F9 3°      0.050
5          C2-C3-C4-O5 124°; C2-C3-C6-C7 -65°; C6-C7-C8-F9 139°    0.066